## Computed isomers (gas phase, 298.15 K, from a machine-learned potential, ±1.3 kJ/mol)

### C11H20O2

| isomer | ΔH relative to the lowest isomer listed (kJ/mol) |
| --- | --- |
| CC(C)[C@H](O)/C=C/C(=O)C(C)(C)C | 1.0 |
| CC(C)[C@H](O)/C=C\C(=O)C(C)(C)C | 0.0 |

### C7H8O2

| isomer | ΔH relative to the lowest isomer listed (kJ/mol) |
| --- | --- |
| CC(=O)CC#CCC=O | 79.1 |
| CC#CC/C(O)=C/C=O | 59.3 |
| C=CC(=O)C(=O)C1CC1 | 46.2 |
| C#CCC/C=C/C(=O)O | 41.6 |
| C=C(C=O)/C=C/C(C)=O | 0.0 |